## Computed bond lengths and angles of C1CS[C@H]2CCSC[C@@H]2C1 (isolated molecules, atoms numbered as in the SMILES, hydrogens last)

| bond | length (Å) |
| --- | --- |
| C1-C2 | 1.519 |
| C2-S3 | 1.804 |
| S3-C4 | 1.814 |
| C4-C5 | 1.527 |
| C5-C6 | 1.520 |
| C6-S7 | 1.804 |
| S7-C8 | 1.803 |
| C8-C9 | 1.527 |
| C9-C10 | 1.530 |
| C10-C1 | 1.523 |
| C9-C4 | 1.530 |
| C1-H11 | 1.092 |
| C1-H12 | 1.092 |
| C2-H13 | 1.089 |
| C2-H14 | 1.092 |
| C4-H15 | 1.097 |
| C5-H16 | 1.093 |
| C5-H17 | 1.092 |
| C6-H18 | 1.089 |
| C6-H19 | 1.092 |
| C8-H20 | 1.090 |
| C8-H21 | 1.094 |
| C9-H22 | 1.094 |
| C10-H23 | 1.096 |
| C10-H24 | 1.092 |

| angle | value (degrees) |
| --- | --- |
| C2-C1-C10 | 111.8 |
| C1-C2-S3 | 112.0 |
| C2-S3-C4 | 99.0 |
| S3-C4-C5 | 106.4 |
| S3-C4-C9 | 111.9 |
| C5-C4-C9 | 113.4 |
| C4-C5-C6 | 112.6 |
| C5-C6-S7 | 112.1 |
| C6-S7-C8 | 96.9 |
| S7-C8-C9 | 113.9 |
| C8-C9-C10 | 108.8 |
| C8-C9-C4 | 110.7 |
| C10-C9-C4 | 111.8 |
| C9-C10-C1 | 114.1 |